Reaction enthalpies from bond strengths, computed (isolated molecules, 298.15 K, bond dissociation enthalpies in kcal/mol, from a machine-learned potential, ±0.7 kcal/mol)

COc1cccc(C(=O)NCc2ccccc2)c1 + OO (hydrogen peroxide) -> COc1cccc(C(=O)O)c1 + ONCc1ccccc1; broken C-N in COc1cccc(C(=O)NCc2ccccc2)c1 96.9, O-O in OO (hydrogen peroxide) 50.1; formed C-O in COc1cccc(C(=O)O)c1 109.5, N-O in ONCc1ccccc1 63.4; ΔH 147.0 - 172.9 = -25.9 kcal/mol